Calculated reaction enthalpies from bond strengths (isolated molecules, 298.15 K, bond dissociation enthalpies in kJ/mol, machine-learned potential, ±1.9 kJ/mol)

O=[N+]([O-])CNCS + hydrogen chloride (Cl) → O=[N+]([O-])C(Cl)NCS + hydrogen ([H][H]): ΔH 81.0 kJ/mol
  broken: C-H in O=[N+]([O-])CNCS 355.8, Cl-H in hydrogen chloride (Cl) 431.1
  formed: C-Cl in O=[N+]([O-])C(Cl)NCS 270.5, H-H in hydrogen ([H][H]) 435.4